A relaxed molecule, calculated positions (Å). Atoms in no particular order

H1: at (-1.204, -0.836, -3.575)
H2: at (-1.280, 1.640, 1.822)
H3: at (3.476, 1.446, -0.892)
H4: at (-1.036, 2.413, 0.261)
C5: at (1.470, 1.505, -0.140)
H6: at (-2.175, -1.225, 1.538)
N7: at (-1.397, -1.621, -2.964)
C8: at (-1.241, 0.192, -1.333)
C9: at (0.618, 1.239, 0.935)
C10: at (-0.860, 1.496, 0.825)
C11: at (-1.744, -1.971, -0.485)
C12: at (3.362, 0.690, 1.115)
C13: at (1.166, 0.703, 2.101)
H14: at (1.062, 1.932, -1.047)
C15: at (-1.487, -1.047, 0.713)
O16: at (-1.173, 1.072, -2.158)
H17: at (-2.685, 0.635, 0.107)
H18: at (-0.880, -2.416, -3.313)
C19: at (2.831, 1.230, -0.052)
H20: at (-0.473, -1.200, 1.084)
H21: at (4.420, 0.481, 1.185)
C22: at (-0.994, -1.278, -1.619)
C23: at (-1.623, 0.363, 0.130)
H24: at (0.518, 0.504, 2.946)
H25: at (0.087, -1.404, -1.432)
H26: at (-1.408, -2.992, -0.316)
C27: at (2.526, 0.430, 2.193)
H28: at (2.931, 0.019, 3.107)
H29: at (-2.805, -1.998, -0.738)

Bonds of each atom but hydrogen, with their lengths:
C5: C9 1.397, H14 1.082, C19 1.391
N7: H1 1.013, H18 1.011, C22 1.445
C8: O16 1.208, C22 1.518, C23 1.522
C9: C5 1.397, C10 1.504, C13 1.395
C10: H2 1.091, H4 1.091, C9 1.504, C23 1.533
C11: C15 1.535, C22 1.526, H26 1.088, H29 1.091
C12: C19 1.391, H21 1.081, C27 1.389
C13: C9 1.395, H24 1.083, C27 1.390
C15: H6 1.089, C11 1.535, H20 1.091, C23 1.532
O16: C8 1.208
C19: H3 1.081, C5 1.391, C12 1.391
C22: N7 1.445, C8 1.518, C11 1.526, H25 1.104
C23: C8 1.522, C10 1.533, C15 1.532, H17 1.097
C27: C12 1.389, C13 1.390, H28 1.081

Double bond: C8=O16
Aromatic bonds: C5:C9, C5:C19, C9:C13, C12:C19, C12:C27, C13:C27

SMILES: N[C@@H]1CC[C@@H](Cc2ccccc2)C1=O

Atoms in the order of the SMILES: N7, C22, C11, C15, C23, C10, C9, C5, C19, C12, C27, C13, C8, O16